Enthalpies of isomers, calculated (gas phase, 298.15 K)

C8H14O (±0.19 kcal/mol)

isomer                        relative enthalpy (kcal/mol)
CO[C@@H]1C[C@H]2CCC[C@H]21    0.0
CO[C@@H]1C[C@@H]2CCC[C@@H]21  0.0
CO[C@@H]1C[C@@H]2CCC[C@H]21   20.0
CO[C@@H]1C[C@H]2CCC[C@@H]21   22.5

C6H13NOS (±0.4 kcal/mol)

isomer                 relative enthalpy (kcal/mol)
CC(C)C/N=C/[S@@](C)=O  0.0
CCN(C)/C=C/[S@@](C)=O  3.4
CSCO/C=C/N(C)C         6.1

C13H21N3O (±0.3 kcal/mol)

isomer                                             relative enthalpy (kcal/mol)
CC(=O)N[C@H]1[C@H](N(C)C)CC[C@@]2(C#N)CC[C@@H]12   0.0
CC(=O)N[C@@H]1[C@H](N(C)C)CC[C@@]2(C#N)CC[C@@H]12  0.3
CC(=O)N[C@@H]1[C@H](N(C)C)CC[C@]2(C#N)CC[C@H]12    5.6
CC(=O)N[C@@H]1[C@@H](N(C)C)CC[C@]2(C#N)CC[C@@H]12  6.3

C12H16O (±0.2 kcal/mol)

isomer                           relative enthalpy (kcal/mol)
CC(C)[C@@H](c1ccccc1)[C@@H]1CO1  0.0
CC(C)[C@@H](c1ccccc1)[C@H]1CO1   0.4

C14H21N3O (±0.3 kcal/mol)

isomer                                 relative enthalpy (kcal/mol)
CC[C@@H]1CCc2ccc(NC(C)=O)cc2N[C@H]1N   0.0
CC[C@@H]1CCc2ccc(NC(C)=O)cc2N[C@@H]1N  0.0

C10H10F2 (±0.5 kcal/mol)

isomer                          relative enthalpy (kcal/mol)
C/C(=C\c1ccc(F)cc1)CF           0.0
FC(F)[C@@H]1C[C@H]1c1ccccc1     0.6
Fc1ccc([C@@H]2CC[C@H]2F)cc1     3.4
FC[C@@H]1C[C@H]1c1ccc(F)cc1     8.5
CC#C[C@H]1C=C[C@@H](C(F)F)C=C1  40.5

C11H14O (±0.2 kcal/mol)

isomer                   relative enthalpy (kcal/mol)
CC#C/C=C(\CC(C)=O)C1CC1  0.0
CC#C/C=C(/CC(C)=O)C1CC1  2.2

C4H8N2O3 (±0.19 kcal/mol)

isomer                   relative enthalpy (kcal/mol)
CO/C(C)=N/C[N+](=O)[O-]  0.0
CO/C(C)=N\C[N+](=O)[O-]  3.9